# Conformers (computed, gas phase, atoms numbered as in the SMILES, hydrogens last, ±0.4 kJ/mol)

## O=C(C/C=N/O)c1ccc2[nH]ccc2n1

conformer: shape | energy above the lowest (kJ/mol)
- 1: O1-C2-C3-C4 -2°; C2-C3-C4-N5 -126°; C4-N5-O6-H19 -179°; O1-C2-C7-C8 2° | 0.0
- 2: O1-C2-C3-C4 -112°; C2-C3-C4-N5 111°; C4-N5-O6-H19 180°; O1-C2-C7-C8 3° | 1.7

## C=C[C@H](S/C=C/C=O)N(C)C

- 1: C1-C2-C3-S4 143°; C2-C3-S4-C5 -46°; C3-S4-C5-C6 -171°; C5-C6-C7-O8 180°; C2-C3-N9-C10 -160° | 0.0
- 2: C1-C2-C3-S4 145°; C2-C3-S4-C5 144°; C3-S4-C5-C6 172°; C5-C6-C7-O8 180°; C2-C3-N9-C10 -163° | 3.5
- 3: C1-C2-C3-S4 -1°; C2-C3-S4-C5 76°; C3-S4-C5-C6 -175°; C5-C6-C7-O8 -179°; C2-C3-N9-C10 -165° | 3.6
- 4: C1-C2-C3-S4 -115°; C2-C3-S4-C5 68°; C3-S4-C5-C6 171°; C5-C6-C7-O8 180°; C2-C3-N9-C10 61° | 5.3
- 5: C1-C2-C3-S4 -110°; C2-C3-S4-C5 -72°; C3-S4-C5-C6 169°; C5-C6-C7-O8 179°; C2-C3-N9-C10 -52° | 6.2

## C=C[C@H](S/C=C\C=O)N(C)C

- 1: C1-C2-C3-S4 -21°; C2-C3-S4-C5 -53°; C3-S4-C5-C6 -166°; C5-C6-C7-O8 -178°; C2-C3-N9-C10 -165° | 0.0
- 2: C1-C2-C3-S4 147°; C2-C3-S4-C5 143°; C3-S4-C5-C6 169°; C5-C6-C7-O8 178°; C2-C3-N9-C10 -164° | 0.2
- 3: C1-C2-C3-S4 -2°; C2-C3-S4-C5 79°; C3-S4-C5-C6 -175°; C5-C6-C7-O8 -178°; C2-C3-N9-C10 -165° | 0.3
- 4: C1-C2-C3-S4 -125°; C2-C3-S4-C5 -179°; C3-S4-C5-C6 -172°; C5-C6-C7-O8 -179°; C2-C3-N9-C10 51° | 1.1
- 5: C1-C2-C3-S4 -113°; C2-C3-S4-C5 71°; C3-S4-C5-C6 178°; C5-C6-C7-O8 179°; C2-C3-N9-C10 -171° | 5.8

## CC(=O)Nc1ccccc1CO

- 1: C1-C2-N4-C5 175°; C2-N4-C5-C6 -16°; C9-C10-C11-O12 -124°; C10-C11-O12-H23 56°; hydrogen bond N4-H···O12 2.04 Å | 0.0
- 2: C1-C2-N4-C5 174°; C2-N4-C5-C6 -120°; C9-C10-C11-O12 77°; C10-C11-O12-H23 65°; hydrogen bond O12-H···O3 1.93 Å | 4.3
- 3: C1-C2-N4-C5 179°; C2-N4-C5-C6 -21°; C9-C10-C11-O12 -124°; C10-C11-O12-H23 178°; hydrogen bond N4-H···O12 2.01 Å | 5.9
- 4: C1-C2-N4-C5 3°; C2-N4-C5-C6 44°; C9-C10-C11-O12 119°; C10-C11-O12-H23 -59°; hydrogen bond N4-H···O12 2.17 Å | 13.1
- 5: C1-C2-N4-C5 176°; C2-N4-C5-C6 19°; C9-C10-C11-O12 -9°; C10-C11-O12-H23 -63° | 20.1